Heats of reaction, calculated (isolated molecules, 298.15 K, machine-learned potential, ±0.8 kcal/mol)

reaction,type,ΔH (kcal/mol)
Cc1ccc2c(C(N)Cl)c[nH]c2c1 + Cl -> Cc1ccc2c(CN)c[nH]c2c1 + ClCl,reverse of the chlorination of a saturated carbon,35.6
CN + Cc1ccc2c(C)c[nH]c2c1 -> Cc1ccc2c(CN)c[nH]c2c1 + C,reverse of the exchange of groups with methane,-4.2
NCc1c[nH]c2cc(CCl)ccc12 + Cl -> Cc1ccc2c(CN)c[nH]c2c1 + ClCl,reverse of the chlorination of a saturated carbon,27.8
Cc1ccc2c(CN)c[nH]c2c1Cl + Cl -> Cc1ccc2c(CN)c[nH]c2c1 + ClCl,reverse of the chlorination of the aromatic ring,31.2
Cc1ccc2c(CN)c(Cl)[nH]c2c1 + Cl -> Cc1ccc2c(CN)c[nH]c2c1 + ClCl,reverse of the chlorination of the aromatic ring,28.3
Cc1ccc2c(CN)c([N+](=O)[O-])[nH]c2c1 + O -> Cc1ccc2c(CN)c[nH]c2c1 + O[N+](=O)[O-],reverse of the nitration of the aromatic ring with nitric acid,31.6
Cc1ccc2c(CN)c[nH]c2c1[N+](=O)[O-] + O -> Cc1ccc2c(CN)c[nH]c2c1 + O[N+](=O)[O-],reverse of the nitration of the aromatic ring with nitric acid,32.4
Cc1ccc2c(C(Cl)c3ccccc3)c[nH]c2c1 + Cl -> Cc1ccc2c(Cc3ccccc3)c[nH]c2c1 + ClCl,reverse of the chlorination of a saturated carbon,28.5
Cc1cc2[nH]cc(Cc3ccccc3)c2cc1Cl + Cl -> Cc1ccc2c(Cc3ccccc3)c[nH]c2c1 + ClCl,reverse of the chlorination of the aromatic ring,30.1
Cc1ccc2c(Cc3ccccc3)c[nH]c2c1[N+](=O)[O-] + O -> Cc1ccc2c(Cc3ccccc3)c[nH]c2c1 + O[N+](=O)[O-],reverse of the nitration of the aromatic ring with nitric acid,32.3
Cc1ccc2c(C)c[nH]c2c1 + Cc1ccccc1 -> Cc1ccc2c(Cc3ccccc3)c[nH]c2c1 + C,reverse of the exchange of groups with methane,-3.3
ClCc1ccc2c(Cc3ccccc3)c[nH]c2c1 + Cl -> Cc1ccc2c(Cc3ccccc3)c[nH]c2c1 + ClCl,reverse of the chlorination of a saturated carbon,27.9
Cc1ccc2c(Cc3cccc([N+](=O)[O-])c3)c[nH]c2c1 + O -> Cc1ccc2c(Cc3ccccc3)c[nH]c2c1 + O[N+](=O)[O-],reverse of the nitration of the aromatic ring with nitric acid,31.3
Cc1ccc2c(Cc3ccccc3)c[nH]c2c1Cl + Cl -> Cc1ccc2c(Cc3ccccc3)c[nH]c2c1 + ClCl,reverse of the chlorination of the aromatic ring,31.3
Cc1ccc2c(N)c(Cl)[nH]c2c1 + Cl -> Cc1ccc2c(N)c[nH]c2c1 + ClCl,reverse of the chlorination of the aromatic ring,28.9
Cc1ccc2c(N)c([N+](=O)[O-])[nH]c2c1 + O -> Cc1ccc2c(N)c[nH]c2c1 + O[N+](=O)[O-],reverse of the nitration of the aromatic ring with nitric acid,37.3
Cc1cc2[nH]cc(N)c2cc1Cl + Cl -> Cc1ccc2c(N)c[nH]c2c1 + ClCl,reverse of the chlorination of the aromatic ring,30.1
Nc1c[nH]c2cc(CCl)ccc12 + Cl -> Cc1ccc2c(N)c[nH]c2c1 + ClCl,reverse of the chlorination of a saturated carbon,27.9
Cc1cc2[nH]cc(N)c2cc1[N+](=O)[O-] + O -> Cc1ccc2c(N)c[nH]c2c1 + O[N+](=O)[O-],reverse of the nitration of the aromatic ring with nitric acid,30.4